Distorted molecules: calculated positions (pm) and forces (nN, ±0.014); atoms in the order of the SMILES, hydrogens last

O=C(O)COCOCO

Energy above the relaxed shape: 850 zJ

O1: at (-50.2, 157.2, 88.6); force (7.757, 3.030, 0.235)
C2: at (-128.5, 75.0, 98.5); force (-14.265, -3.860, -2.103)
O3: at (-266.7, 122.2, 108.7); force (1.212, -16.539, -2.870)
C4: at (-157.3, -78.1, 64.6); force (7.820, 3.963, -11.038)
O5: at (-11.3, -111.7, 13.1); force (-6.467, -4.470, 22.492)
C6: at (26.4, -101.0, -100.1); force (2.502, 10.821, -15.132)
O7: at (166.9, -95.3, -114.3); force (0.182, -3.099, -0.052)
C8: at (240.3, -9.6, -32.8); force (-10.784, 4.525, 2.296)
O9: at (194.8, 130.5, -76.2); force (-1.493, -2.409, 5.568)
H10: at (-259.2, 202.8, 130.8); force (0.974, 15.435, 3.949)
H11: at (-208.8, -91.5, -50.7); force (0.576, 1.170, 6.352)
H12: at (-185.4, -133.9, 147.3); force (-0.619, -2.095, 1.652)
H13: at (-18.8, -169.3, -165.5); force (0.447, -2.225, -2.713)
H14: at (-12.5, 13.4, -136.9); force (1.108, -3.540, -0.347)
H15: at (215.1, -21.1, 80.0); force (0.494, 0.229, -2.953)
H16: at (336.5, -29.8, -47.6); force (6.156, -0.323, -1.647)
H17: at (114.7, 147.6, -8.8); force (4.397, -0.608, -3.689)

Bond to hydrogen, length, relaxed length, force on H away from its neighbour:
O3–H10 83.9 96.6 15.953
C4–H11 127.0 109.5 -6.124
C4–H12 103.6 108.9 2.614
C6–H13 104.8 109.0 2.950
C6–H14 126.3 109.5 -3.446
C8–H15 116.2 109.0 -2.998
C8–H16 99.4 108.4 6.268
O9–H17 106.1 96.4 -5.762

N[C@H](O)/C=C\C1CCC1

Energy above the relaxed shape: 659 zJ

N1: at (-135.7, -279.8, 126.1); force (-6.596, -8.880, 0.405)
C2: at (-29.4, -225.8, 69.7); force (0.101, 13.132, -9.082)
O3: at (77.7, -296.4, 41.0); force (8.969, -5.340, -1.568)
C4: at (17.4, -97.8, 143.6); force (-1.005, 0.369, 3.828)
C5: at (35.1, 29.7, 107.2); force (-5.852, -7.250, -11.336)
C6: at (1.3, 80.0, -39.1); force (3.231, -0.620, 2.697)
C7: at (-93.4, 212.9, -69.8); force (1.133, -5.577, 7.118)
C8: at (9.6, 242.8, -163.8); force (1.522, 7.462, -10.221)
C9: at (127.9, 172.9, -101.6); force (-7.202, -9.135, -6.132)
H10: at (-168.4, -376.4, 75.8); force (1.702, 5.132, 1.897)
H11: at (-106.5, -313.0, 212.6); force (0.186, -1.325, 4.079)
H12: at (-77.3, -191.9, -33.5); force (1.710, 0.001, 2.149)
H13: at (164.1, -250.6, 8.1); force (-4.936, -1.060, 1.835)
H14: at (27.4, -109.9, 254.3); force (0.503, -0.800, -1.286)
H15: at (66.4, 105.9, 155.0); force (3.553, 7.381, 7.087)
H16: at (-24.3, -11.9, -100.9); force (0.517, 2.534, 0.459)
H17: at (-183.5, 162.6, -94.6); force (-2.120, 1.401, -0.735)
H18: at (-89.9, 268.7, 28.7); force (-0.819, -0.463, -2.213)
H19: at (23.0, 355.5, -190.9); force (-0.024, -2.259, 1.304)
H20: at (-22.5, 212.5, -274.2); force (1.480, -0.420, 3.639)
H21: at (184.1, 101.0, -167.7); force (0.169, 2.345, 1.173)
H22: at (174.0, 226.1, -32.5); force (3.771, 3.376, 4.901)

Bond to hydrogen, length, relaxed length, force on H away from its neighbour:
N1–H10 113.7 101.2 -5.688
N1–H11 97.1 101.3 4.141
C2–H12 118.7 109.0 -2.558
O3–H13 103.2 96.2 -5.189
C4–H14 111.8 108.4 -1.142
C5–H15 95.2 108.7 10.630
C6–H16 113.7 108.9 -2.415
C7–H17 106.1 108.7 1.308
C7–H18 113.3 109.0 -2.178
C8–H19 116.7 108.7 -2.487
C8–H20 118.9 108.9 -3.671
C9–H21 112.7 108.8 -2.100
C9–H22 98.6 109.0 7.016

CC(=S)OCc1cccs1

Energy above the relaxed shape: 63 zJ

C1: at (-86.0, -23.2, -322.5); force (2.444, 3.496, 5.130)
C2: at (-128.4, -8.2, -173.5); force (-0.633, 1.079, -3.381)
S3: at (-239.3, 99.2, -121.9); force (-0.131, 0.297, 0.060)
O4: at (-64.6, -95.2, -100.4); force (1.428, -0.937, -0.994)
C5: at (-85.5, -96.4, 37.3); force (0.033, -1.607, 3.314)
C6: at (15.3, -14.0, 113.7); force (-2.602, 1.215, -1.262)
C7: at (122.5, -57.5, 181.6); force (2.098, 3.331, 1.024)
C8: at (198.2, 55.1, 239.5); force (0.396, -3.648, 0.290)
C9: at (139.3, 173.3, 218.4); force (-0.536, 2.198, -0.174)
S10: at (-3.6, 159.7, 124.4); force (0.083, -0.714, -0.097)
H11: at (-93.1, -122.4, -344.4); force (-0.423, -4.324, -1.499)
H12: at (-145.6, 39.9, -381.5); force (-0.946, 1.038, -1.325)
H13: at (22.2, 5.2, -324.9); force (-1.403, -0.207, -0.350)
H14: at (-190.0, -69.1, 58.2); force (0.703, 0.077, 0.074)
H15: at (-69.3, -201.9, 68.5); force (-0.253, 0.962, -0.410)
H16: at (152.3, -158.2, 187.9); force (0.455, -1.609, 0.134)
H17: at (290.9, 40.9, 295.2); force (-0.570, 0.168, -0.254)
H18: at (171.4, 272.1, 252.3); force (-0.140, -0.813, -0.285)

Bond to hydrogen, length, relaxed length, force on H away from its neighbour:
C1–H11 101.8 108.9 4.564
C1–H12 105.0 108.3 1.906
C1–H13 111.9 109.1 -1.402
C5–H14 110.0 108.7 -0.635
C5–H15 111.2 108.6 -1.065
C7–H16 105.2 108.0 1.677
C8–H17 109.1 107.9 -0.636
C9–H18 109.3 107.7 -0.865

C=CCC/N=C/CC#N

Energy above the relaxed shape: 1377 zJ

C1: at (-252.0, -36.9, -85.1); force (-8.705, -10.450, 8.155)
C2: at (-153.2, 29.5, -120.9); force (-3.051, 14.835, -1.443)
C3: at (-45.2, 3.2, -203.7); force (1.572, -6.161, 2.498)
C4: at (80.4, 53.3, -120.5); force (-0.873, 4.812, -24.954)
N5: at (108.5, -36.2, -46.6); force (3.281, -11.301, 27.306)
C6: at (85.2, 21.2, 91.7); force (4.486, -4.458, -4.604)
C7: at (114.4, -63.3, 237.4); force (-15.273, -7.559, -15.030)
C8: at (184.9, 7.4, 317.1); force (13.773, 8.271, 11.560)
N9: at (273.6, 56.2, 382.1); force (-5.230, -1.970, -3.115)
H10: at (-242.7, -148.4, -86.0); force (-0.241, 0.841, -0.749)
H11: at (-334.0, -14.5, -4.8); force (2.272, 0.768, -3.424)
H12: at (-198.1, 145.8, -117.1); force (3.493, -3.331, 0.380)
H13: at (-53.2, 49.6, -293.9); force (-0.172, 1.842, -4.116)
H14: at (-59.9, -117.2, -210.7); force (2.591, 4.070, -0.574)
H15: at (83.2, 149.4, -99.5); force (-0.951, 7.540, 2.045)
H16: at (155.9, 41.7, -217.8); force (-1.448, 0.958, 2.934)
H17: at (90.3, 133.8, 90.2); force (-0.764, -1.829, 0.891)
H18: at (-19.0, -60.0, 269.1); force (6.417, -1.060, -0.714)
H19: at (147.4, -171.3, 191.3); force (-1.178, 4.185, 2.955)

Bond to hydrogen, length, relaxed length, force on H away from its neighbour:
C1–H10 111.9 108.2 -0.852
C1–H11 116.9 108.1 -3.797
C2–H12 124.7 108.7 -4.352
C3–H13 101.7 109.2 4.502
C3–H14 121.5 108.9 -4.314
C4–H15 98.4 109.7 7.773
C4–H16 123.7 108.9 -3.281
C6–H17 112.7 109.4 -1.873
C7–H18 137.2 109.1 -6.432
C7–H19 122.0 108.8 -5.141